**Tautomers, calculated (gas phase, 298.15 K, machine-learned potential, ±1.9 kJ/mol)**

tautomer A: tautomer B, ΔH (A to B) (kJ/mol), ΔG (A to B) (kJ/mol)
- CC(N)=C(O)NCC(N)=O: CC(N)C(=O)NCC(N)=O, -108.1, -106.8
- CC(=N)C(O)NCC(N)=O: CC(N)C(=O)NCC(N)=O, -88.2, -89.2
- C=C(N)C(O)NC=C(N)O: CC(N)C(=O)NCC(N)=O, -209.7, -211.4
- CC(N)=C(O)NCC(=N)O: CC(N)C(=O)NCC(N)=O, -167.6, -166.9
- NC(S)=C(O)NCS: NC(S)C(=O)NCS, -73.9, -74.6
- NC(S)C(O)=NCS: NC(S)C(=O)NCS, -60.0, -61.1
- NC(=S)C(O)NCS: NC(S)C(=O)NCS, -34.5, -37.5
- N=C(S)C(O)NCS: NC(S)C(=O)NCS, -72.9, -75.6
- O=CC1C=C(O)N([N+](=O)[O-])CC1: O=CC1CCN([N+](=O)[O-])C(=O)C1, -48.7, -50.4
- O=[N+]([O-])N1CCC(=CO)C=C1O: O=CC1CCN([N+](=O)[O-])C(=O)C1, -54.4, -56.2
- O=C1CC(=CO)CCN1[N+](=O)[O-]: O=CC1CCN([N+](=O)[O-])C(=O)C1, -27.4, -27.1